**Tautomeric equilibria (computed, gas phase, 298.15 K, from a machine-learned potential, ±0.4 kcal/mol)**

{"tautomer_a": "O=CC(O)C(=O)OCCl", "tautomer_b": "O=C(CO)C(=O)OCCl", "delta_h_a_to_b_kcal_per_mol": 0.9, "delta_g_a_to_b_kcal_per_mol": 0.6}
{"tautomer_a": "O=CC(O)C(=O)OCCl", "tautomer_b": "O=CC(O)=C(O)OCCl", "delta_h_a_to_b_kcal_per_mol": 11.4, "delta_g_a_to_b_kcal_per_mol": 11.3}
{"tautomer_a": "O=CC(O)C(=O)OCCl", "tautomer_b": "O=C(OCCl)C(O)=CO", "delta_h_a_to_b_kcal_per_mol": -3.2, "delta_g_a_to_b_kcal_per_mol": -3.0}
{"tautomer_a": "O=CC(O)C(=O)OCCl", "tautomer_b": "O=CC(=O)C(O)OCCl", "delta_h_a_to_b_kcal_per_mol": 14.9, "delta_g_a_to_b_kcal_per_mol": 14.5}
{"tautomer_a": "O=CC(O)C(=O)OCF", "tautomer_b": "O=CC(=O)C(O)OCF", "delta_h_a_to_b_kcal_per_mol": 14.9, "delta_g_a_to_b_kcal_per_mol": 14.6}
{"tautomer_a": "O=CC(O)C(=O)OCF", "tautomer_b": "O=C(CO)C(=O)OCF", "delta_h_a_to_b_kcal_per_mol": 0.9, "delta_g_a_to_b_kcal_per_mol": 0.8}
{"tautomer_a": "O=CC(O)C(=O)OCF", "tautomer_b": "O=C(OCF)C(O)=CO", "delta_h_a_to_b_kcal_per_mol": -3.4, "delta_g_a_to_b_kcal_per_mol": -2.9}
{"tautomer_a": "O=CC(O)C(=O)OCF", "tautomer_b": "O=CC(O)=C(O)OCF", "delta_h_a_to_b_kcal_per_mol": 9.4, "delta_g_a_to_b_kcal_per_mol": 10.0}
{"tautomer_a": "O=CC(O)C(=O)OC[N+](=O)[O-]", "tautomer_b": "O=CC(=O)C(O)OC[N+](=O)[O-]", "delta_h_a_to_b_kcal_per_mol": 15.7, "delta_g_a_to_b_kcal_per_mol": 15.9}
{"tautomer_a": "O=CC(O)C(=O)OC[N+](=O)[O-]", "tautomer_b": "O=C(OC=[N+]([O-])O)C(O)=CO", "delta_h_a_to_b_kcal_per_mol": 14.7, "delta_g_a_to_b_kcal_per_mol": 14.4}
{"tautomer_a": "O=CC(O)C(=O)OC[N+](=O)[O-]", "tautomer_b": "O=C(CO)C(=O)OC=[N+]([O-])O", "delta_h_a_to_b_kcal_per_mol": 18.8, "delta_g_a_to_b_kcal_per_mol": 18.1}
{"tautomer_a": "O=CC(O)C(=O)OC[N+](=O)[O-]", "tautomer_b": "O=C(CO)C(=O)OC[N+](=O)[O-]", "delta_h_a_to_b_kcal_per_mol": 1.9, "delta_g_a_to_b_kcal_per_mol": 1.5}
{"tautomer_a": "O=CCOC(=O)C(O)C(=O)O", "tautomer_b": "O=CCOC(=O)C(=O)C(O)O", "delta_h_a_to_b_kcal_per_mol": 19.8, "delta_g_a_to_b_kcal_per_mol": 18.4}
{"tautomer_a": "O=CCOC(=O)C(O)C(=O)O", "tautomer_b": "O=CCOC(O)C(=O)C(=O)O", "delta_h_a_to_b_kcal_per_mol": 19.3, "delta_g_a_to_b_kcal_per_mol": 18.0}
{"tautomer_a": "O=CCOC(=O)C(O)C(=O)O", "tautomer_b": "O=CCOC(O)=C(O)C(=O)O", "delta_h_a_to_b_kcal_per_mol": 13.9, "delta_g_a_to_b_kcal_per_mol": 13.0}
{"tautomer_a": "O=CCOC(=O)C(O)C(=O)O", "tautomer_b": "O=C(O)C(O)=C(O)OC=CO", "delta_h_a_to_b_kcal_per_mol": 18.9, "delta_g_a_to_b_kcal_per_mol": 18.3}